Reaction thermochemistry (calculated, isolated molecules, 298.15 K, ±0.03 eV)

reaction: type | ΔH (eV)
O=CCCc1cccc(F)c1 + CN -> CN=CCCc1cccc(F)c1 + O: imine formation with methylamine | -0.185